Isomers, computed (gas phase, 298.15 K, machine-learned potential, ±0.9 kJ/mol):

C13H12O

| isomer | enthalpy above the lowest of these (kJ/mol) |
| --- | --- |
| CC#C/C=C\c1cccc(C(C)=O)c1 | 0 |
| CC#C/C=C/c1cccc(C(C)=O)c1 | 2 |

C7H14N2O2S

| isomer | enthalpy above the lowest of these (kJ/mol) |
| --- | --- |
| C=CCCNC(=O)[C@H](N)[S@](C)=O | 0 |
| C=CCCNC(=O)[C@H](N)[S@@](C)=O | 5 |

C4H4S

| isomer | enthalpy above the lowest of these (kJ/mol) |
| --- | --- |
| C#C/C=C\S | 0 |
| C#C/C=C/S | 10 |